Conformers, calculated (gas phase, atoms numbered as in the SMILES, hydrogens last, ±0.004 eV)

C=C/C=C/OCC(=C)CC(=O)O:

conformer: shape | relative energy (eV)
1: C1-C2-C3-C4 -179°; C3-C4-O5-C6 0°; C4-O5-C6-C7 -177°; O5-C6-C7-C8 -125°; C6-C7-C9-C10 65° | 0.000
2: C1-C2-C3-C4 179°; C3-C4-O5-C6 0°; C4-O5-C6-C7 178°; O5-C6-C7-C8 -6°; C6-C7-C9-C10 66° | 0.043
3: C1-C2-C3-C4 -180°; C3-C4-O5-C6 -1°; C4-O5-C6-C7 -178°; O5-C6-C7-C8 0°; C6-C7-C9-C10 -69° | 0.048
4: C1-C2-C3-C4 -179°; C3-C4-O5-C6 177°; C4-O5-C6-C7 -76°; O5-C6-C7-C8 -11°; C6-C7-C9-C10 -72° | 0.060
5: C1-C2-C3-C4 -180°; C3-C4-O5-C6 165°; C4-O5-C6-C7 164°; O5-C6-C7-C8 137°; C6-C7-C9-C10 -57° | 0.066

C=C/C=C\OCC(=C)CC(=O)O:

1: C1-C2-C3-C4 180°; C3-C4-O5-C6 173°; C4-O5-C6-C7 -76°; O5-C6-C7-C8 -10°; C6-C7-C9-C10 -72° | 0.000
2: C1-C2-C3-C4 -179°; C3-C4-O5-C6 -166°; C4-O5-C6-C7 -164°; O5-C6-C7-C8 -129°; C6-C7-C9-C10 63° | 0.005
3: C1-C2-C3-C4 -175°; C3-C4-O5-C6 163°; C4-O5-C6-C7 -155°; O5-C6-C7-C8 -115°; C6-C7-C9-C10 -60° | 0.046
4: C1-C2-C3-C4 -179°; C3-C4-O5-C6 -164°; C4-O5-C6-C7 -168°; O5-C6-C7-C8 7°; C6-C7-C9-C10 -66° | 0.053
5: C1-C2-C3-C4 -177°; C3-C4-O5-C6 -158°; C4-O5-C6-C7 -179°; O5-C6-C7-C8 133°; C6-C7-C9-C10 73° | 0.057